Calculated positions (Å) and forces (eV/Å, ±0.009), a distorted molecule. Atoms in the order of the SMILES, hydrogens last

## C=C(C#N)/C=C/C1CC1

Energy above the relaxed shape: 7.376 eV

C1: at (-2.918, 0.685, 0.781); force (-10.595, 1.375, -0.122)
C2: at (-1.823, 0.548, 1.330); force (2.614, -5.757, -18.301)
C3: at (-1.343, 0.815, 2.367); force (8.135, 5.026, 21.034)
N4: at (-0.931, 1.082, 3.482); force (-1.374, -1.065, -4.542)
C5: at (-0.798, 0.045, 0.158); force (4.814, -1.823, 2.514)
C6: at (0.599, -0.277, 0.615); force (-8.814, -2.097, -11.075)
C7: at (1.531, -0.894, -0.281); force (-1.332, 4.224, -5.526)
C8: at (1.410, -0.772, -2.024); force (-0.827, -2.830, 1.196)
C9: at (2.250, 0.125, -1.266); force (1.274, 3.442, -0.322)
H10: at (-3.664, 0.919, 1.572); force (-0.313, 0.320, -0.806)
H11: at (-3.443, 0.516, -0.171); force (1.472, -0.125, 0.211)
H12: at (-1.119, -0.344, -0.895); force (0.146, 0.989, 2.379)
H13: at (0.891, -0.019, 1.437); force (2.960, 2.765, 9.361)
H14: at (2.299, -1.483, -0.136); force (3.032, -3.426, 2.037)
H15: at (0.381, -0.532, -2.240); force (0.173, 0.404, -0.325)
H16: at (1.808, -1.647, -2.670); force (-0.543, 1.621, 1.480)
H17: at (3.394, -0.124, -1.397); force (-2.293, 1.132, 0.349)
H18: at (1.873, 1.417, -1.313); force (1.468, -4.173, 0.458)